# Tautomeric equilibria, computed (isolated molecules, 298.15 K, machine-learned potential, ±0.03 eV)

tautomer A,tautomer B,ΔH (A to B) (eV),ΔG (A to B) (eV)
O=C(OCCNC1CCCOC1)C1CCCSC1,OC(OCCNC1CCCOC1)=C1CCCSC1,1.093,1.055